Calculated reaction thermochemistry (gas phase, 298.15 K, machine-learned potential, ±3 kJ/mol)

reaction: reaction enthalpy (kJ/mol); ΔG (kJ/mol)
- CC(=O)Oc1ccon1 + C (methane) -> CC (ethane) + O=COc1ccon1: 44.9; 43.8
- CC(=O)Oc1ccon1 + ClCl (chlorine) -> CC(=O)Oc1nocc1Cl + Cl (hydrogen chloride): -98.3; -96.8
- CC(=O)Oc1ccon1 + ClCl (chlorine) -> O=C(CCl)Oc1ccon1 + Cl (hydrogen chloride): -92.7; -89.4
- CC(=O)Oc1ccon1 + O[N+](=O)[O-] (nitric acid) -> CC(=O)Oc1cc([N+](=O)[O-])on1 + O (water): -86.2; -81.1
- CC(=O)Oc1ccon1 + ClCl (chlorine) -> CC(=O)Oc1cc(Cl)on1 + Cl (hydrogen chloride): -109.1; -107.2
- CC(=O)Oc1ccon1 + O[N+](=O)[O-] (nitric acid) -> CC(=O)Oc1nocc1[N+](=O)[O-] + O (water): -95.2; -88.1
- CC(=O)Oc1ccon1 + O (water) -> CC(=O)O (acetic acid) + Oc1ccon1: -22.8; -27.5